Calculated positions (nm) and forces (kJ/mol/nm, ±9), distorted molecules. Atoms in the order of the SMILES, hydrogens last

CC/C=C/N(C)C[SiH3]:

Energy above the relaxed shape: 328.9 kJ/mol

atom,x (nm),y (nm),z (nm),Fx (kJ/mol/nm),Fy (kJ/mol/nm),Fz (kJ/mol/nm)
C1,0.0008,-0.2666,0.1981,6439,2923,-1492
C2,-0.0821,-0.1522,0.1775,-2893,-372,4094
C3,-0.0629,-0.0768,0.0623,3364,8833,1265
C4,-0.0049,0.0627,0.0661,-2596,-3446,-155
N5,0.0141,0.1561,-0.0433,819,-4349,2952
C6,-0.0190,0.2858,-0.0123,-2559,4248,415
C7,-0.0219,0.1004,-0.1708,4205,337,293
Si8,0.1299,-0.0013,-0.2336,-2356,-1307,-704
H9,-0.0162,-0.3332,0.2693,-915,-2163,3551
H10,0.0053,-0.3195,0.1130,142,-2100,-3161
H11,0.1192,-0.2230,0.2019,-2775,-1355,349
H12,-0.0722,-0.0961,0.2699,-91,847,-16
H13,-0.1839,-0.1937,0.1899,-229,493,-593
H14,-0.0750,-0.1101,-0.0278,-813,-2339,-4770
H15,-0.0042,0.1013,0.1690,487,321,-612
H16,0.0254,0.3554,-0.0891,-206,-480,860
H17,0.0079,0.3276,0.0964,-349,-1348,-2348
H18,-0.1372,0.3021,-0.0273,1986,-101,580
H19,-0.1088,0.0483,-0.1750,-2746,-1413,69
H20,-0.0208,0.1793,-0.2377,-493,1635,-1482
H21,0.2448,0.0714,-0.2696,1037,920,7
H22,0.0884,-0.0788,-0.3558,-23,549,-47
H23,0.1501,-0.1176,-0.1527,566,-332,947

CC#CC1=C[C@H]1OC:

Energy above the relaxed shape: 34.7 kJ/mol

atom,x (nm),y (nm),z (nm),Fx (kJ/mol/nm),Fy (kJ/mol/nm),Fz (kJ/mol/nm)
C1,-0.1645,-0.1092,-0.2917,-13,-18,-9
C2,-0.0656,-0.0828,-0.1880,42,16,48
C3,0.0174,-0.0607,-0.1028,-35,-13,-42
C4,0.1094,-0.0349,-0.0009,16,-1,21
C5,0.2321,-0.0200,0.0419,4,-3,-1
C6,0.1279,0.0015,0.1433,-32,30,8
O7,0.1029,0.1324,0.1856,186,31,-91
C8,-0.0321,0.1490,0.2242,1244,3627,-4218
H9,-0.1968,-0.0161,-0.3379,-3,13,-3
H10,-0.2520,-0.1586,-0.2499,3,2,-1
H11,-0.1227,-0.1729,-0.3693,0,-4,-6
H12,0.3374,-0.0189,0.0204,-7,1,0
H13,0.1080,-0.0717,0.2214,7,-32,3
H14,-0.0993,0.1318,0.1397,10,91,-77
H15,-0.0432,0.2511,0.2592,5,58,-87
H16,-0.0555,0.0885,0.2953,-1426,-3799,4454

CP(C)/C=N\OC(=O)CC1CC1:

Energy above the relaxed shape: 29.6 kJ/mol

atom,x (nm),y (nm),z (nm),Fx (kJ/mol/nm),Fy (kJ/mol/nm),Fz (kJ/mol/nm)
C1,-0.2378,-0.1765,0.3646,-1100,-1303,-407
P2,-0.2532,-0.0948,0.2025,870,651,-100
C3,-0.2220,-0.2383,0.0909,-1238,903,-341
C4,-0.0834,-0.0140,0.2102,-406,-293,-1569
N5,-0.0151,0.0308,0.1096,-432,-187,800
O6,-0.0869,0.0114,-0.0110,-156,-371,423
C7,-0.0231,0.0589,-0.1240,1228,1151,3402
O8,-0.0764,0.0426,-0.2252,-1447,-669,-3167
C9,0.1023,0.1376,-0.0986,794,632,-329
C10,0.1630,0.1856,-0.2300,-1475,-127,170
C11,0.2551,0.0942,-0.3061,-202,-98,-513
C12,0.3063,0.2169,-0.2342,357,129,-768
H13,-0.3299,-0.2366,0.3801,415,349,-59
H14,-0.1556,-0.2463,0.3714,384,-32,3
H15,-0.2344,-0.1057,0.4433,129,714,704
H16,-0.3061,-0.3059,0.1090,88,27,-205
H17,-0.2217,-0.2034,-0.0136,-6,-284,499
H18,-0.1325,-0.2874,0.1162,1164,-621,168
H19,-0.0337,-0.0024,0.3050,109,106,218
H20,0.1741,0.0736,-0.0468,-64,66,57
H21,0.0833,0.2237,-0.0293,-54,-800,-552
H22,0.0936,0.2456,-0.2899,434,-176,206
H23,0.2501,0.0955,-0.4171,73,-70,1054
H24,0.2745,-0.0020,-0.2588,34,225,-300
H25,0.3384,0.2994,-0.2953,92,107,-11
H26,0.3633,0.2002,-0.1465,407,-30,617

N#C[C@H]1O[C@@H]1F:

Energy above the relaxed shape: 670.2 kJ/mol

atom,x (nm),y (nm),z (nm),Fx (kJ/mol/nm),Fy (kJ/mol/nm),Fz (kJ/mol/nm)
N1,-0.1021,0.2165,-0.1566,4897,-7403,6031
C2,-0.0396,0.1221,-0.0837,-3707,5711,-7380
C3,0.0536,-0.0044,-0.0267,4994,8534,-19677
O4,0.0785,0.0316,0.0865,4164,173,8420
C5,-0.0158,-0.0711,0.0446,-12688,-10018,17731
F6,0.0099,-0.2130,0.0971,23,3689,-2106
H7,0.1143,-0.0588,-0.1037,330,1194,492
H8,-0.1099,-0.0289,0.1268,1987,-1880,-3511

C=C(C)CN(C=O)Cc1cccs1:

Energy above the relaxed shape: 1112.9 kJ/mol

atom,x (nm),y (nm),z (nm),Fx (kJ/mol/nm),Fy (kJ/mol/nm),Fz (kJ/mol/nm)
C1,0.0722,-0.1122,-0.2366,3048,5872,4621
C2,0.1808,-0.0387,-0.1318,-9015,-5837,-5918
C3,0.2684,-0.1479,-0.0942,3138,213,5355
C4,0.1230,0.0764,-0.0580,-1024,-2047,2197
N5,0.0888,0.0298,0.1066,-2489,-1809,-13158
C6,0.1633,0.0777,0.1896,4265,5050,321
O7,0.1225,0.0745,0.2984,852,589,7407
C8,-0.0277,-0.0399,0.1239,-392,-2357,5632
C9,-0.1569,0.0139,0.0941,3811,2233,4065
C10,-0.2446,-0.0263,0.0167,-6807,-2833,-11158
C11,-0.3569,0.0754,-0.0220,2964,-37,4190
C12,-0.3287,0.1828,0.0862,-13581,1068,-10289
S13,-0.2133,0.1474,0.1679,8475,1933,8771
H14,0.1058,-0.1995,-0.2801,164,-1480,-1074
H15,-0.0088,-0.0432,-0.2599,-96,-728,-627
H16,0.3476,-0.0686,-0.0794,1556,-1962,192
H17,0.2522,-0.1815,0.0270,122,954,-2918
H18,0.3014,-0.2510,-0.1396,-1070,2632,-152
H19,0.2116,0.1331,-0.0470,109,1959,511
H20,0.0220,0.1219,-0.0962,2308,-779,465
H21,0.2432,0.1472,0.1351,-426,-1285,1785
H22,-0.0347,-0.1378,0.0907,851,-1880,-1636
H23,-0.0221,-0.0703,0.2420,-351,998,-2288
H24,-0.2152,-0.1053,-0.0677,-923,1189,2053
H25,-0.4458,0.0644,-0.0884,1029,128,742
H26,-0.4273,0.2614,0.0834,3482,-1787,910

C=C/C=C(\Oc1ccccc1)C(=O)C=O:

Energy above the relaxed shape: 63.2 kJ/mol

atom,x (nm),y (nm),z (nm),Fx (kJ/mol/nm),Fy (kJ/mol/nm),Fz (kJ/mol/nm)
C1,0.2852,0.3051,-0.0745,-6911,-4981,-6179
C2,0.1728,0.2281,-0.0379,2319,1619,323
C3,0.0815,0.1611,-0.1277,503,355,-140
C4,-0.0253,0.0901,-0.0861,-35,-18,137
O5,-0.0580,0.0865,0.0467,4,-1,-46
C6,-0.0609,-0.0375,0.1075,-4,15,1
C7,0.0161,-0.1439,0.0628,-14,-9,26
C8,0.0114,-0.2645,0.1323,-3,5,2
C9,-0.0681,-0.2777,0.2453,2,-28,11
C10,-0.1438,-0.1694,0.2893,-16,-1,21
C11,-0.1408,-0.0489,0.2205,-7,-5,3
C12,-0.1226,0.0263,-0.1767,40,24,-23
O13,-0.2274,-0.0204,-0.1367,-30,-19,20
C14,-0.0978,0.0128,-0.3269,-24,-15,-8
O15,0.0084,0.0230,-0.3828,20,10,-6
H16,0.2963,0.3096,-0.1887,348,292,1821
H17,0.3450,0.3484,-0.0146,3950,2861,4083
H18,0.1541,0.2185,0.0683,-172,-119,18
H19,0.0993,0.1681,-0.2341,-11,-10,-9
H20,0.0795,-0.1329,-0.0240,18,3,-25
H21,0.0709,-0.3477,0.0977,1,-3,-1
H22,-0.0711,-0.3715,0.2990,-1,21,-13
H23,-0.2061,-0.1789,0.3771,14,4,-18
H24,-0.1997,0.0360,0.2521,5,-3,-2
H25,-0.1906,-0.0145,-0.3797,3,2,6

C=C(C)CCc1ccc(C#N)cc1:

Energy above the relaxed shape: 824.6 kJ/mol

atom,x (nm),y (nm),z (nm),Fx (kJ/mol/nm),Fy (kJ/mol/nm),Fz (kJ/mol/nm)
C1,0.0301,-0.2509,-0.0178,4777,9493,11054
C2,0.1508,-0.1635,0.0003,-7406,-5580,-2482
C3,0.2286,-0.1724,-0.1183,6926,5168,-415
C4,0.1637,-0.0760,0.1109,3597,2317,2324
C5,0.1537,0.0751,0.0669,-7510,-2445,8475
C6,0.0003,0.0960,0.0309,1517,2389,9110
C7,-0.0484,0.0983,-0.0879,-332,-758,-8571
C8,-0.1767,0.1167,-0.1340,442,2293,12564
C9,-0.2849,0.1469,-0.0203,10626,-2311,733
C10,-0.4088,0.1525,-0.0509,-2529,164,-729
N11,-0.5143,0.1798,-0.0765,-5202,807,-1297
C12,-0.2422,0.1436,0.1143,10660,-653,-8349
C13,-0.0864,0.1381,0.1423,-3488,-1843,-1834
H14,-0.0274,-0.2565,0.0768,-123,-172,-1001
H15,0.0186,-0.3085,-0.0861,-1262,-6463,-8000
H16,0.2166,-0.2378,-0.1974,-1120,-1451,-951
H17,0.3462,-0.1916,-0.0816,-2489,509,-1009
H18,0.2477,-0.0531,-0.1826,-611,-3105,1842
H19,0.1098,-0.0951,0.2095,111,53,-1750
H20,0.2749,-0.0799,0.1429,-1246,-236,-236
H21,0.1973,0.1019,-0.0090,5244,2198,-7460
H22,0.1777,0.1394,0.1576,-218,-673,-1274
H23,0.0253,0.0797,-0.1742,-895,42,1226
H24,-0.2200,0.1023,-0.2131,-3356,-1259,-8623
H25,-0.2992,0.1557,0.1837,-6316,1343,7680
H26,-0.0609,0.1340,0.2504,204,171,-1027

CO/C=N\CC(=O)O:

Energy above the relaxed shape: 27.2 kJ/mol

atom,x (nm),y (nm),z (nm),Fx (kJ/mol/nm),Fy (kJ/mol/nm),Fz (kJ/mol/nm)
C1,0.0444,-0.0458,0.2735,956,-1280,1426
O2,0.0429,-0.0001,0.1409,-320,363,-601
C3,-0.0355,-0.0711,0.0586,-414,-233,-1765
N4,-0.0498,-0.0453,-0.0678,-729,-1411,3285
C5,0.0155,0.0688,-0.1139,936,734,-2401
C6,-0.0178,0.0885,-0.2653,1364,222,1057
O7,0.0342,0.1766,-0.3276,-133,387,-316
O8,-0.0953,-0.0032,-0.3184,-935,-1140,752
H9,-0.0550,-0.0483,0.3211,257,123,-369
H10,0.1109,0.0202,0.3330,-487,-309,-558
H11,0.0889,-0.1504,0.2779,-551,1153,-23
H12,-0.0870,-0.1567,0.1028,145,164,-109
H13,-0.0091,0.1613,-0.0668,-331,560,637
H14,0.1243,0.0585,-0.1074,-25,85,-92
H15,-0.1201,-0.0629,-0.2415,267,581,-922